# Bond dissociation enthalpies of C=CCOC(=O)CCN, computed (gas phase, 298.15 K, machine-learned potential, ±2 kJ/mol)

{"bond": "C-O", "radicals_formed": "[CH2]C=C (allyl radical) + NCCC([O])=O", "bond_dissociation_enthalpy_kj_per_mol": 312}
{"bond": "C-C", "radicals_formed": "[CH2]C(=O)OCC=C + [CH2]N", "bond_dissociation_enthalpy_kj_per_mol": 336}
{"bond": "C-H", "radicals_formed": "C=C[CH]OC(=O)CCN + [H] (hydrogen atom)", "bond_dissociation_enthalpy_kj_per_mol": 348}
{"bond": "C-N", "radicals_formed": "[CH2]CC(=O)OCC=C + [NH2] (amino radical)", "bond_dissociation_enthalpy_kj_per_mol": 364}
{"bond": "C-H", "radicals_formed": "C=CCOC(=O)C[CH]N + [H] (hydrogen atom)", "bond_dissociation_enthalpy_kj_per_mol": 385}
{"bond": "C-C", "radicals_formed": "C=CCO[C]=O + [CH2]CN", "bond_dissociation_enthalpy_kj_per_mol": 398}
{"bond": "C-H", "radicals_formed": "C=CCOC(=O)[CH]CN + [H] (hydrogen atom)", "bond_dissociation_enthalpy_kj_per_mol": 399}
{"bond": "C-C", "radicals_formed": "[CH]=C (vinyl radical) + [CH2]OC(=O)CCN", "bond_dissociation_enthalpy_kj_per_mol": 416}
{"bond": "C-O", "radicals_formed": "C=CC[O] + NCC[C]=O", "bond_dissociation_enthalpy_kj_per_mol": 421}
{"bond": "N-H", "radicals_formed": "C=CCOC(=O)CC[NH] + [H] (hydrogen atom)", "bond_dissociation_enthalpy_kj_per_mol": 425}
{"bond": "C-H", "radicals_formed": "C=[C]COC(=O)CCN + [H] (hydrogen atom)", "bond_dissociation_enthalpy_kj_per_mol": 459}
{"bond": "C-H", "radicals_formed": "[CH]=CCOC(=O)CCN + [H] (hydrogen atom)", "bond_dissociation_enthalpy_kj_per_mol": 467}